# Computed electron affinities of radicals (gas phase, 298.15 K, from a machine-learned potential, ±0.02 eV)

{"radical": "[CH2]S(=O)(=O)C1CC(Cc2ccccc2)C(=O)O1", "anion": "[CH2-]S(=O)(=O)C1CC(Cc2ccccc2)C(=O)O1", "electron_affinity_ev": 2.636}
{"radical": "CS(=O)(=O)[C]1CC(Cc2ccccc2)C(=O)O1", "anion": "CS(=O)(=O)[C-]1CC(Cc2ccccc2)C(=O)O1", "electron_affinity_ev": 2.184}
{"radical": "CS(=O)(=O)C1C[C](Cc2ccccc2)C(=O)O1", "anion": "CS(=O)(=O)C1C[C-](Cc2ccccc2)C(=O)O1", "electron_affinity_ev": 2.430}
{"radical": "[NH]c1cc(F)[nH]n1", "anion": "[NH-]c1cc(F)[nH]n1", "electron_affinity_ev": 1.565}
{"radical": "NC1=N[N]C(F)=C1", "anion": "Nc1cc(F)[n-]n1", "electron_affinity_ev": 2.456}
{"radical": "[C]#CCCC(=NC)OC", "anion": "[C-]#CCCC(=NC)OC", "electron_affinity_ev": 3.074}
{"radical": "[C]#CC1CCSC1", "anion": "[C-]#CC1CCSC1", "electron_affinity_ev": 3.160}
{"radical": "[NH]C(=O)C=O", "anion": "[NH-]C(=O)C=O", "electron_affinity_ev": 3.389}